**Enthalpies of isomers, calculated (gas phase, 298.15 K)**

C4H7FN2O (±0.008 eV):

isomer,relative enthalpy (eV)
NC(=O)C/C=N/CF,0.000
NC(=O)C/C=N\CF,0.194

C4H6BrF3OS (±0.009 eV):

isomer,relative enthalpy (eV)
C[S@@](=O)C[C@H](Br)C(F)(F)F,0.000
C[S@@](=O)C[C@@H](Br)C(F)(F)F,0.058

C10H13NO (±0.02 eV):

isomer,relative enthalpy (eV)
CC(=O)Nc1ccc(C)c(C)c1,0.000
CCN(C=O)Cc1ccccc1,0.617
N#C[C@@H]1C[C@@H](C2CC2)CCC1=O,1.719
C=C[C@@H](N)COc1ccccc1,1.796